Heats of reaction (calculated, isolated molecules, 298.15 K, ±1 kcal/mol)

reaction	heat of reaction (kcal/mol)
O=C(CCO)Cc1ccc(C(F)(F)F)cc1 + O[N+](=O)[O-] (nitric acid) → O=C(CCO)Cc1ccc(C(F)(F)F)c([N+](=O)[O-])c1 + O (water)	-21.2